# Isomers, calculated (gas phase, 298.15 K)

## C14H18O2 (±0.011 eV)

isomer	relative enthalpy (eV)
COc1ccc(/C=C/OCC2CCC2)cc1	0.007
COc1ccc(/C=C\OCC2CCC2)cc1	0.000

## C10H20ClN2O2P (±0.011 eV)

isomer	relative enthalpy (eV)
CP(C)[C@]1(NN)C[C@]1(Cl)[C@@H](O)[C@@H]1CCCO1	0.098
CP(C)[C@]1(NN)C[C@]1(Cl)[C@H](O)[C@H]1CCCO1	0.088
CP(C)[C@]1(NN)C[C@]1(Cl)[C@H](O)[C@@H]1CCCO1	0.000
CP(C)[C@]1(NN)C[C@]1(Cl)[C@@H](O)[C@H]1CCCO1	0.086

## C9H12N2O3S (±0.03 eV)

isomer	relative enthalpy (eV)
Cc1nc(C(=O)CC(C)C)sc1[N+](=O)[O-]	2.501
CC(=O)[C@]1(N)SCO[C@H]2[C@@H](C#N)OC[C@H]21	1.061
O=S(=O)(Nc1ccccn1)[C@H]1CCOC1	0.429
CC(=O)c1cc(S(N)(=O)=O)ccc1CN	0.000
CS(=O)(=O)[C@H]1CCc2c(O)cnnc2C1	0.738

## C13H16O (±0.03 eV)

isomer	relative enthalpy (eV)
OCc1cccc(/C=C/CC2CC2)c1	1.058
C=CC(C=C)C[C@H](C=C)c1ccco1	2.075
CC(C)C/C=C/c1cccc(C=O)c1	0.000
O[C@H](/C=C/Cc1ccccc1)C1CC1	1.062
COc1ccc(/C=C/CC2CC2)cc1	1.330

## C10H13N5O2S (±0.012 eV)

isomer	relative enthalpy (eV)
CC(=O)[C@H](N)[C@@H](CSc1ncc[nH]1)c1conn1	0.047
CC(=O)[C@H](N)[C@H](CSc1ncc[nH]1)c1conn1	0.000

## C7H16O3 (±0.02 eV)

isomer	relative enthalpy (eV)
CCCOCOCCOC	1.287
CC(C)COCOCCO	0.694
COC[C@H](O)[C@@H](O)C(C)C	0.456
CC(C)[C@H](O)[C@@H](O)CCO	0.000
COCC[C@H](CO)COC	1.134

## C10H19O2P (±0.01 eV)

isomer	relative enthalpy (eV)
C=C[C@H](COC)OC/C=C\P(C)C	0.036
C=C[C@H](COC)OC/C=C/P(C)C	0.000

## C6H11NO2 (±0.008 eV)

isomer	relative enthalpy (eV)
NC(=O)[C@H]1CCC[C@@H]1O	0.039
NC(=O)[C@H]1CCC[C@H]1O	0.000